Distorted molecules: calculated positions (Å) and forces (eV/Å, ±0.009); atoms in the order of the SMILES, hydrogens last

Cc1ccc(C(=O)CCC(=O)Cl)cc1:

Energy above the relaxed shape: 5.13 eV

{"atoms": ["C", "C", "C", "C", "C", "C", "O", "C", "C", "C", "O", "Cl", "C", "C", "H", "H", "H", "H", "H", "H", "H", "H", "H", "H", "H"],
 "positions": [[-0.82, -2.62, -3.65], [-0.6, -1.71, -2.31], [0.08, -2.4, -1.37], [0.54, -1.57, -0.25], [0.26, -0.29, 0.03], [0.61, 0.41, 1.31], [1.28, -0.09, 2.04], [0.36, 1.95, 1.34], [0.73, 2.52, 2.55], [-0.13, 1.99, 3.76], [-1.09, 1.27, 3.61], [0.51, 2.4, 5.27], [-0.22, 0.4, -1.13], [-0.69, -0.3, -2.19], [-0.04, -2.74, -4.05], [-1.51, -3.37, -3.3], [-1.41, -1.99, -4.28], [0.15, -3.55, -1.27], [0.98, -2.27, 0.74], [-0.86, 2.17, 1.07], [0.88, 2.47, 0.44], [0.64, 3.56, 2.66], [1.82, 2.14, 2.94], [-0.5, 1.37, -1.2], [-1.17, 0.14, -3.13]],
 "forces": [[-11.2, 5.01, 7.32], [0.65, -1.32, -3.13], [1.28, -0.07, 3.94], [0.78, -6.73, 3.71], [-0.6, 2.13, -2.25], [-5.12, 5.68, -8.85], [6.47, -5.12, 8.6], [-4.14, -0.79, -5.96], [2.58, -0.66, 6.62], [-1.17, -1.75, -3.04], [1.14, 1.18, 0.57], [0.36, 0.48, 1.46], [-0.8, -1.93, 0.92], [-1.12, -1.29, -3.7], [10.19, -2.64, -4.85], [0.63, -0.91, -0.43], [-0.55, 0.31, -0.73], [0.16, 2.27, -0.51], [-1.0, 2.23, -2.94], [3.21, -0.65, 0.9], [-0.65, -1.17, 1.49], [0.42, 1.36, -0.28], [-2.17, 1.2, -1.24], [-0.21, 3.17, 0.51], [0.87, 0.0, 1.87]]}

N#Cc1ccc([C@H](Cl)CCF)cc1:

Energy above the relaxed shape: 0.53 eV

{"atoms": ["N", "C", "C", "C", "C", "C", "C", "Cl", "C", "C", "F", "C", "C", "H", "H", "H", "H", "H", "H", "H", "H", "H"],
 "positions": [[-3.01, -2.26, 4.05], [-2.44, -1.76, 3.14], [-1.75, -1.2, 2.02], [-2.03, 0.09, 1.62], [-1.37, 0.69, 0.55], [-0.41, -0.09, -0.16], [0.3, 0.56, -1.31], [0.18, -0.5, -2.8], [1.79, 0.75, -0.93], [2.48, 1.6, -2.04], [1.93, 2.84, -2.19], [-0.17, -1.42, 0.22], [-0.84, -1.98, 1.25], [-2.78, 0.73, 2.2], [-1.52, 1.69, 0.25], [-0.19, 1.45, -1.52], [2.27, -0.19, -0.83], [1.82, 1.28, -0.02], [3.52, 1.71, -1.75], [2.47, 1.05, -3.03], [0.53, -1.99, -0.36], [-0.61, -3.03, 1.61]],
 "forces": [[1.26, 1.17, -1.99], [-1.14, -1.27, 1.93], [0.06, -0.7, -0.57], [-1.42, 2.08, 1.21], [1.62, -2.37, -0.53], [-1.38, 0.39, 0.48], [1.59, -2.52, 0.93], [-0.02, 0.5, 0.53], [-1.4, 1.67, -2.75], [0.69, -1.98, -0.2], [-0.34, 0.02, 0.18], [0.28, 0.87, -1.12], [-0.23, -1.23, 2.21], [1.17, -1.21, -0.86], [-0.45, 1.05, -0.16], [-0.61, 1.72, -0.72], [0.5, -0.88, 0.0], [0.11, 0.59, 1.08], [0.21, 0.32, -0.03], [-0.26, 0.69, 1.03], [0.18, -0.2, -0.08], [-0.42, 1.3, -0.59]]}

C=Cc1cccc(S(=O)(=O)OC)c1:

Energy above the relaxed shape: 0.50 eV

{"atoms": ["C", "C", "C", "C", "C", "C", "C", "S", "O", "O", "O", "C", "C", "H", "H", "H", "H", "H", "H", "H", "H", "H", "H"],
 "positions": [[1.78, -3.0, -0.34], [2.01, -2.03, 0.54], [1.13, -0.89, 0.83], [1.46, -0.01, 1.86], [0.64, 1.07, 2.18], [-0.53, 1.29, 1.48], [-0.86, 0.42, 0.44], [-2.33, 0.71, -0.47], [-2.56, -0.51, -1.43], [-3.34, 1.17, 0.4], [-1.95, 1.97, -1.34], [-1.03, 1.75, -2.43], [-0.05, -0.66, 0.11], [2.5, -3.8, -0.47], [0.89, -3.04, -0.94], [2.93, -2.05, 1.12], [2.37, -0.18, 2.41], [0.92, 1.73, 2.99], [-1.19, 2.11, 1.73], [-0.98, 2.7, -2.95], [-0.05, 1.49, -2.04], [-1.41, 0.97, -3.08], [-0.36, -1.31, -0.69]],
 "forces": [[-0.01, 0.03, 0.01], [0.03, -0.04, -0.02], [-0.04, 0.05, 0.01], [-0.02, 0.01, 0.0], [-0.02, -0.01, -0.02], [-0.07, 0.06, 0.01], [0.1, -0.21, -0.05], [-0.73, -4.14, -3.37], [0.94, 4.6, 3.56], [-0.15, -0.09, 0.0], [-0.08, -0.2, -0.02], [0.07, -0.03, -0.15], [0.02, -0.07, -0.05], [0.0, 0.0, 0.0], [0.0, 0.0, 0.0], [-0.01, 0.0, -0.01], [0.01, 0.0, 0.01], [-0.01, 0.0, -0.01], [0.02, 0.0, 0.0], [-0.01, 0.01, 0.03], [-0.01, 0.0, 0.01], [-0.01, 0.02, 0.05], [-0.02, 0.03, 0.02]]}